# Enthalpies of isomers (computed, isolated molecules, 298.15 K, machine-learned potential, ±0.5 kcal/mol)

## C12H12N4O4S

isomer: ΔH relative to the lowest isomer listed (kcal/mol)
COc1nc2ncncc2nc1[C@](O)(C(=O)O)[C@H]1C[C@@H]1S: 0.0
COc1nc2ncncc2nc1[C@](O)(C(=O)O)[C@H]1C[C@H]1S: 3.4
COc1nc2ncncc2nc1[C@](O)(C(=O)O)[C@@H]1C[C@H]1S: 1.4
COc1nc2ncncc2nc1[C@](O)(C(=O)O)[C@@H]1C[C@@H]1S: 4.0

## C11H15OP

CC(=O)CC[P@H]Cc1ccccc1: 1.1
CC(=O)CC[P@H]c1ccc(C)cc1: 0.0
c1ccc(OC[P@H]C2CCC2)cc1: 34.8
C=CC[P@H]Cc1ccc(OC)cc1: 26.1

## C6H14NO2P

COC[C@H](CP(C)C)N=O: 30.7
COCC[C@H](N=O)P(C)C: 29.7
CP(C)C/C(CCO)=N\O: 0.0